Electron affinities of radicals (computed, gas phase, 298.15 K, machine-learned potential, ±2 kJ/mol)

radical: anion; electron affinity (kJ/mol)
- CC(=O)[CH]Oc1cccc(N(C)C)c1: CC(=O)[CH-]Oc1cccc(N(C)C)c1; 175.2
- [CH2]C(=O)COc1cccc(N(C)C)c1: [CH2-]C(=O)COc1cccc(N(C)C)c1; 213.0